## Calculated conformers of COC(=O)[C@@H]1N[C@@H]2CCCC[C@H]2O1 (isolated molecules, atoms numbered as in the SMILES, hydrogens last, from a machine-learned potential, ±0.4 kJ/mol)

conformer: shape | energy above the lowest (kJ/mol)
1: C1-O2-C3-O4 2°; O2-C3-C5-N6 -155°; N6 on C7 equatorial; O13 on C12 equatorial; hydrogen bond N6-H···O4 2.23 Å | 0.00
2: C1-O2-C3-O4 -2°; O2-C3-C5-N6 45°; N6 on C7 equatorial; O13 on C12 equatorial | 7.10
3: C1-O2-C3-O4 -3°; O2-C3-C5-N6 -83°; N6 on C7 equatorial; O13 on C12 equatorial | 10.39
4: C1-O2-C3-O4 2°; O2-C3-C5-N6 86°; N6 on C7 equatorial; O13 on C12 equatorial | 11.85